**Calculated conformers (isolated molecules, atoms numbered as in the SMILES, hydrogens last, ±0.4 kJ/mol)**

**O=C[C@H]1NC[C@@H](CO)c2nncnc21**

conformer	shape	ΔE (kJ/mol)
1	O1-C2-C3-N4 10°; C5-C6-C7-O8 -166°; C6-C7-O8-H23 -59°; hydrogen bond O8-H···N10 2.09 Å	0.00
2	O1-C2-C3-N4 23°; C5-C6-C7-O8 68°; C6-C7-O8-H23 -45°; hydrogen bond O8-H···N4 2.03 Å	5.54
3	O1-C2-C3-N4 10°; C5-C6-C7-O8 -58°; C6-C7-O8-H23 -174°	8.87

**C=C(S)/C=C\[N+](=O)[O-]**

conformer	shape	ΔE (kJ/mol)
1	C1-C2-S3-H11 -134°; C1-C2-C4-C5 84°; C4-C5-N6-O7 34°	0.00
2	C1-C2-S3-H11 8°; C1-C2-C4-C5 61°; C4-C5-N6-O7 41°	5.85

**C/C(=C/C(F)(F)F)[C@H]1[C@H](Cc2ncno2)CS[C@H]1S(N)(=O)=O**

conformer	shape	ΔE (kJ/mol)
1	C2-C3-C4-F5 -68°; C1-C2-C8-C9 -35°; C8-C9-C10-C11 177°; C9-C10-C11-N12 95°; S17-C18-S19-N20 -54°	0.00
2	C2-C3-C4-F5 52°; C1-C2-C8-C9 -37°; C8-C9-C10-C11 180°; C9-C10-C11-N12 99°; S17-C18-S19-N20 -55°	0.09
3	C2-C3-C4-F5 -67°; C1-C2-C8-C9 -47°; C8-C9-C10-C11 84°; C9-C10-C11-N12 72°; S17-C18-S19-N20 -51°	5.80
4	C2-C3-C4-F5 53°; C1-C2-C8-C9 -45°; C8-C9-C10-C11 80°; C9-C10-C11-N12 -114°; S17-C18-S19-N20 -48°	7.08

**C/C(=C/C(F)(F)F)[C@H]1[C@@H](Cc2ncno2)CS[C@@H]1S(N)(=O)=O**

conformer	shape	ΔE (kJ/mol)
1	C2-C3-C4-F5 -177°; C1-C2-C8-C9 -65°; C8-C9-C10-C11 -178°; C9-C10-C11-N12 -95°; S17-C18-S19-N20 53°	0.00
2	C2-C3-C4-F5 -3°; C1-C2-C8-C9 -102°; C8-C9-C10-C11 -81°; C9-C10-C11-N12 -54°; S17-C18-S19-N20 -59°	0.67
3	C2-C3-C4-F5 31°; C1-C2-C8-C9 -105°; C8-C9-C10-C11 -175°; C9-C10-C11-N12 -89°; S17-C18-S19-N20 54°	1.68
4	C2-C3-C4-F5 -57°; C1-C2-C8-C9 -65°; C8-C9-C10-C11 -177°; C9-C10-C11-N12 -91°; S17-C18-S19-N20 171°	1.91
5	C2-C3-C4-F5 -180°; C1-C2-C8-C9 -60°; C8-C9-C10-C11 -70°; C9-C10-C11-N12 -29°; S17-C18-S19-N20 173°	4.18